Bond lengths and angles, calculated (gas phase, atoms numbered as in the SMILES, hydrogens last)

CC(=O)/C=N/OC(=O)Cc1ccco1

bond: length (Å)
C1-C2: 1.499
C2=O3: 1.213
C2-C4: 1.492
C4=N5: 1.275
N5-O6: 1.401
O6-C7: 1.376
C7=O8: 1.190
C7-C9: 1.514
C9-C10: 1.483
C10:C11: 1.355
C11:C12: 1.433
C12:C13: 1.353
C13:O14: 1.361
O14:C10: 1.362

angle: value (degrees)
C1-C2-O3: 123.6
C1-C2-C4: 118.4
O3-C2-C4: 118.0
C2-C4-N5: 118.1
C4-N5-O6: 109.4
N5-O6-C7: 112.3
O6-C7-O8: 125.0
O6-C7-C9: 109.1
O8-C7-C9: 125.9
C7-C9-C10: 114.4
C9-C10-C11: 133.6
C9-C10-O14: 116.1
C11-C10-O14: 110.3
C10-C11-C12: 106.3

CC(=O)CC(=O)O/N=C/C#N

bond: length (Å)
C1-C2: 1.501
C2=O3: 1.208
C2-C4: 1.522
C4-C5: 1.502
C5=O6: 1.190
C5-O7: 1.387
O7-N8: 1.386
N8=C9: 1.278
C9-C10: 1.431
C10#N11: 1.157

angle: value (degrees)
C1-C2-O3: 123.2
C1-C2-C4: 115.8
O3-C2-C4: 121.0
C2-C4-C5: 111.7
C4-C5-O6: 126.0
C4-C5-O7: 117.1
O6-C5-O7: 116.9
C5-O7-N8: 113.3
O7-N8-C9: 109.4
N8-C9-C10: 117.3
C9-C10-N11: 177.7

CC(=O)CC(=O)O/N=C\C(C)C

bond: length (Å)
C1-C2: 1.502
C2=O3: 1.208
C2-C4: 1.521
C4-C5: 1.504
C5=O6: 1.195
C5-O7: 1.368
O7-N8: 1.418
N8=C9: 1.276
C9-C10: 1.498
C10-C11: 1.531
C10-C12: 1.523

angle: value (degrees)
C1-C2-O3: 123.0
C1-C2-C4: 115.9
O3-C2-C4: 121.1
C2-C4-C5: 112.0
C4-C5-O6: 125.2
C4-C5-O7: 117.1
O6-C5-O7: 117.8
C5-O7-N8: 113.2
O7-N8-C9: 110.0
N8-C9-C10: 128.0
C9-C10-C11: 109.2
C9-C10-C12: 110.2
C11-C10-C12: 111.4

CC(=O)CC(=O)O/N=C\CC#N

bond: length (Å)
C1-C2: 1.502
C2=O3: 1.208
C2-C4: 1.522
C4-C5: 1.503
C5=O6: 1.192
C5-O7: 1.378
O7-N8: 1.407
N8=C9: 1.273
C9-C10: 1.503
C10-C11: 1.461
C11#N12: 1.155

angle: value (degrees)
C1-C2-O3: 123.1
C1-C2-C4: 115.9
O3-C2-C4: 121.0
C2-C4-C5: 111.7
C4-C5-O6: 125.7
C4-C5-O7: 117.0
O6-C5-O7: 117.3
C5-O7-N8: 113.5
O7-N8-C9: 109.6
N8-C9-C10: 124.6
C9-C10-C11: 111.5
C10-C11-N12: 178.6

CC(=O)CC(=O)O/N=C/NC(C)=O

bond: length (Å)
C1-C2: 1.503
C2=O3: 1.208
C2-C4: 1.525
C4-C5: 1.507
C5=O6: 1.196
C5-O7: 1.368
O7-N8: 1.415
N8=C9: 1.276
C9-N10: 1.373
N10-C11: 1.386
C11-C12: 1.503
C11=O13: 1.209

angle: value (degrees)
C1-C2-O3: 122.8
C1-C2-C4: 116.8
O3-C2-C4: 120.3
C2-C4-C5: 115.0
C4-C5-O6: 125.1
C4-C5-O7: 117.4
O6-C5-O7: 117.5
C5-O7-N8: 112.6
O7-N8-C9: 108.8
N8-C9-N10: 118.5
C9-N10-C11: 121.9
N10-C11-C12: 114.2
N10-C11-O13: 121.6
C12-C11-O13: 124.2

CC(=O)CC(=O)O/N=C/P(C)C

bond: length (Å)
C1-C2: 1.503
C2=O3: 1.208
C2-C4: 1.524
C4-C5: 1.508
C5=O6: 1.197
C5-O7: 1.369
O7-N8: 1.424
N8=C9: 1.275
C9-P10: 1.817
P10-C11: 1.827
P10-C12: 1.838

angle: value (degrees)
C1-C2-O3: 122.8
C1-C2-C4: 116.8
O3-C2-C4: 120.3
C2-C4-C5: 115.1
C4-C5-O6: 124.9
C4-C5-O7: 117.4
O6-C5-O7: 117.7
C5-O7-N8: 112.3
O7-N8-C9: 110.2
N8-C9-P10: 119.8
C9-P10-C11: 100.2
C9-P10-C12: 97.9
C11-P10-C12: 101.2